A distorted molecule, computed positions (pm) and forces (nN, ±0.014). Atoms in the order of the SMILES, hydrogens last

**C=C[C@H](C)OC/C=C\Br**

Energy above the relaxed shape: 31 zJ

atom x y z Fx Fy Fz
C1 -240.1 51.7 -36.8 1.188 -0.955 1.923
C2 -170.2 -25.3 51.7 -1.813 2.441 -2.547
C3 -38.1 -82.0 18.9 0.978 -3.400 1.572
C4 -39.7 -238.0 32.3 0.352 1.839 -1.715
O5 62.0 -42.2 113.9 -0.308 0.755 -0.056
C6 104.6 91.0 92.2 -1.731 1.433 -1.777
C7 208.3 94.7 -16.5 -0.657 0.091 -0.403
C8 204.4 159.0 -133.1 -1.464 0.352 1.070
Br9 61.2 272.4 -188.9 0.309 -0.261 0.288
H10 -334.3 97.1 -7.7 0.090 -0.309 -0.241
H11 -200.1 75.9 -134.7 -0.055 -0.123 0.204
H12 -211.6 -44.1 148.7 -0.047 -0.237 0.641
H13 -7.1 -52.9 -79.8 0.192 0.265 -0.969
H14 -109.9 -279.1 -40.1 -0.239 -0.098 0.346
H15 58.6 -279.6 9.2 -0.061 0.298 0.210
H16 -66.5 -262.9 133.1 -0.347 -0.379 0.676
H17 146.7 128.8 183.3 0.324 0.037 0.903
H18 17.4 158.8 64.2 1.505 -1.307 0.610
H19 291.3 28.5 -0.6 0.699 -0.199 0.052
H20 278.9 155.5 -207.8 1.083 -0.244 -0.785